Computed enthalpies of isomers (gas phase, 298.15 K)

C13H16O2 (±0.011 eV)

isomer: relative enthalpy (eV)
- COC(=O)[C@H]1CC[C@@H](c2ccccc2)C1: 0.000
- COC(=O)[C@H]1CC[C@H](c2ccccc2)C1: 0.029

C9H12O3 (±0.02 eV)

- CC(=O)[C@H](CO)Cc1ccco1: 0.000
- COCOCOc1ccccc1: 0.422
- CO[C@H](CC=O)Cc1ccco1: 0.717
- CC#CC[C@H](CC=O)C(=O)OC: 0.896
- OC[C@H](C[C@@H]1CO1)c1ccco1: 1.263
- C=CCCOC(=O)OCC#CC: 1.401
- C#CCCOC(=O)OCC1CC1: 1.673
- COc1ccc(CCOO)cc1: 2.459

C11H8N2O (±0.03 eV)

- N#CCCC(=O)c1ccc(C#N)cc1: 0.000
- N#CCC(=O)Cc1ccc(C#N)cc1: 0.101
- N#C/C=C(\O)Cc1ccc(C#N)cc1: 0.245
- C=C[C@H](N=C=O)c1ccc(C#N)cc1: 0.424
- N#Cc1ccc(C=C=CC(N)=O)cc1: 0.642
- N#Cc1ccc(/C=C/C=N/C=O)cc1: 0.725
- N#Cc1ccc(CC#CC(N)=O)cc1: 0.980
- N#Cc1ccc(/N=C/C=C\C=O)cc1: 1.084
- N#CCO/C=C/c1ccc(C#N)cc1: 1.131
- N#Cc1ccc(C2=C[C@H]2C(N)=O)cc1: 1.379
- C=C[C@H](OC#N)c1ccc(C#N)cc1: 1.502
- C#CC/C(=N\O)c1ccc(C#N)cc1: 3.029

C10H14N2O2 (±0.03 eV)

- C[C@H](Cc1ccncc1)OC(=O)CN: 0.000
- CC(=O)NCOc1cccc(CN)c1: 0.090
- NCCC(=O)[C@H](O)c1ccc(N)cc1: 0.209
- COc1cccc(C(=O)NCCN)c1: 0.235
- COCN(C)C(=O)Cc1ccncc1: 0.695
- CC(=O)Nc1cc(CN)oc1C1CC1: 1.269

C17H32N2OS (±0.013 eV)

- C[C@H]1CCC[C@H](N[C@]23C[C@H](N(C)C)CC[C@H]2[C@H](C)SO3)C1: 0.000
- C[C@H]1CCC[C@H](N[C@@]23C[C@H](N(C)C)CC[C@@H]2[C@H](C)SO3)C1: 0.047
- C[C@H]1CCC[C@H](N[C@@]23C[C@@H](N(C)C)CC[C@H]2[C@@H](C)SO3)C1: 0.161
- C[C@H]1CCC[C@H](N[C@]23C[C@@H](N(C)C)CC[C@H]2[C@@H](C)SO3)C1: 0.239

C6H9F3O3 (±0.02 eV)

- O=C(CCO)C[C@H](O)C(F)(F)F: 0.000
- OCC[C@H](O)/C=C/OC(F)(F)F: 0.780
- COC(C=O)(CC(F)(F)F)OC: 1.001
- COC/C=C/[C@H](O)OC(F)(F)F: 1.048
- COC[C@H](O)/C=C/OC(F)(F)F: 1.188

C11H19N3O4 (±0.03 eV)

- CCOc1cc(NN)cnc1O[C@H](CCO)OC: 0.000
- CC(=O)N1CN[C@H]2CCCC[C@@]2([N+](=O)[O-])[C@@H]1CO: 0.050

C10H12F2 (±0.01 eV)

- FC(F)[C@@H]1C=C[C@@H](C2CC2)C=C1: 0.000
- FC(F)[C@@H]1C=C[C@H](C2CC2)C=C1: 0.000